Bond strengths, calculated (isolated molecules, 298.15 K, machine-learned potential, ±0.03 eV)

O=C(NC(CO)c1ccccc1)c1ccccc1:

| bond | radicals formed | bond dissociation enthalpy (eV) |
| --- | --- | --- |
| C-C | O=C(N[CH]c1ccccc1)c1ccccc1 + [CH2]O | 3.079 |
| C-H | O=C(N[C](CO)c1ccccc1)c1ccccc1 + [H] | 3.642 |
| C-N | [NH]C(=O)c1ccccc1 + OC[CH]c1ccccc1 | 3.725 |
| C-H | O=C(NC([CH]O)c1ccccc1)c1ccccc1 + [H] | 4.012 |
| C-C | O=C(N[CH]CO)c1ccccc1 + [c]1ccccc1 | 4.162 |
| C-N | O=[C]c1ccccc1 + [NH]C(CO)c1ccccc1 | 4.170 |
| C-O | [CH2]C(NC(=O)c1ccccc1)c1ccccc1 + [OH] | 4.198 |
| C-C | O=[C]NC(CO)c1ccccc1 + [c]1ccccc1 | 4.405 |
| N-H | O=C([N]C(CO)c1ccccc1)c1ccccc1 + [H] | 4.569 |
| O-H | [O]CC(NC(=O)c1ccccc1)c1ccccc1 + [H] | 4.599 |
| C-H | O=C(NC(CO)c1ccccc1)c1[c]cccc1 + [H] | 4.798 |
| C-H | O=C(NC(CO)c1[c]cccc1)c1ccccc1 + [H] | 4.862 |
| C-H | O=C(NC(CO)c1c[c]ccc1)c1ccccc1 + [H] | 4.888 |
| C-H | O=C(NC(CO)c1ccccc1)c1c[c]ccc1 + [H] | 4.895 |
| C-H | O=C(NC(CO)c1ccccc1)c1cc[c]cc1 + [H] | 4.897 |
| C-H | O=C(NC(CO)c1cc[c]cc1)c1ccccc1 + [H] | 4.902 |

O=C(NC(Cl)C(=O)O)c1ccccc1:

| bond | radicals formed | bond dissociation enthalpy (eV) |
| --- | --- | --- |
| C-Cl | O=C(O)[CH]NC(=O)c1ccccc1 + [Cl] | 2.805 |
| C-C | O=C(N[CH]Cl)c1ccccc1 + O=[C]O | 3.646 |
| C-N | [NH]C(=O)c1ccccc1 + O=C(O)[CH]Cl | 3.795 |
| C-H | O=C(O)[C](Cl)NC(=O)c1ccccc1 + [H] | 3.969 |
| C-N | O=[C]c1ccccc1 + [NH]C(Cl)C(=O)O | 4.263 |
| C-C | O=[C]NC(Cl)C(=O)O + [c]1ccccc1 | 4.473 |
| N-H | O=C([N]C(Cl)C(=O)O)c1ccccc1 + [H] | 4.702 |
| C-O | O=[C]C(Cl)NC(=O)c1ccccc1 + [OH] | 4.810 |
| C-H | O=C(NC(Cl)C(=O)O)c1[c]cccc1 + [H] | 4.814 |
| O-H | [O]C(=O)C(Cl)NC(=O)c1ccccc1 + [H] | 4.857 |
| C-H | O=C(NC(Cl)C(=O)O)c1c[c]ccc1 + [H] | 4.901 |
| C-H | O=C(NC(Cl)C(=O)O)c1cc[c]cc1 + [H] | 4.901 |

O=C(NC(Cl)C(F)(F)F)c1ccccc1:

| bond | radicals formed | bond dissociation enthalpy (eV) |
| --- | --- | --- |
| C-Cl | O=C(N[CH]C(F)(F)F)c1ccccc1 + [Cl] | 3.257 |
| C-C | O=C(N[CH]Cl)c1ccccc1 + F[C](F)F | 3.903 |
| C-N | [NH]C(=O)c1ccccc1 + FC(F)(F)[CH]Cl | 4.039 |
| C-N | O=[C]c1ccccc1 + [NH]C(Cl)C(F)(F)F | 4.214 |
| C-H | O=C(N[C](Cl)C(F)(F)F)c1ccccc1 + [H] | 4.329 |
| C-C | O=[C]NC(Cl)C(F)(F)F + [c]1ccccc1 | 4.485 |
| N-H | O=C([N]C(Cl)C(F)(F)F)c1ccccc1 + [H] | 4.722 |
| C-H | O=C(NC(Cl)C(F)(F)F)c1[c]cccc1 + [H] | 4.802 |
| C-H | O=C(NC(Cl)C(F)(F)F)c1cc[c]cc1 + [H] | 4.905 |
| C-H | O=C(NC(Cl)C(F)(F)F)c1c[c]ccc1 + [H] | 4.907 |
| C-F | O=C(NC(Cl)[C](F)F)c1ccccc1 + [F] | 5.429 |

O=C(NC(Cl)C1CC1)c1ccccc1:

| bond | radicals formed | bond dissociation enthalpy (eV) |
| --- | --- | --- |
| C-Cl | O=C(N[CH]C1CC1)c1ccccc1 + [Cl] | 3.379 |
| C-N | [NH]C(=O)c1ccccc1 + Cl[CH]C1CC1 | 3.957 |
| C-H | O=C(N[C](Cl)C1CC1)c1ccccc1 + [H] | 4.112 |
| C-C | O=C(N[CH]Cl)c1ccccc1 + [CH]1CC1 | 4.124 |
| C-N | O=[C]c1ccccc1 + [NH]C(Cl)C1CC1 | 4.143 |
| C-C | O=[C]NC(Cl)C1CC1 + [c]1ccccc1 | 4.416 |
| C-H | O=C(NC(Cl)[C]1CC1)c1ccccc1 + [H] | 4.588 |
| N-H | O=C([N]C(Cl)C1CC1)c1ccccc1 + [H] | 4.647 |
| C-H | O=C(NC(Cl)C1[CH]C1)c1ccccc1 + [H] | 4.733 |
| C-H | O=C(NC(Cl)C1CC1)c1[c]cccc1 + [H] | 4.792 |
| C-H | O=C(NC(Cl)C1CC1)c1c[c]ccc1 + [H] | 4.896 |
| C-H | O=C(NC(Cl)C1CC1)c1cc[c]cc1 + [H] | 4.898 |

O=C(NC(Cl)CO)c1ccccc1:

| bond | radicals formed | bond dissociation enthalpy (eV) |
| --- | --- | --- |
| C-Cl | O=C(N[CH]CO)c1ccccc1 + [Cl] | 3.473 |
| C-C | O=C(N[CH]Cl)c1ccccc1 + [CH2]O | 3.719 |
| C-H | O=C(N[C](Cl)CO)c1ccccc1 + [H] | 4.134 |
| C-N | [NH]C(=O)c1ccccc1 + OC[CH]Cl | 4.197 |
| C-H | O=C(NC(Cl)[CH]O)c1ccccc1 + [H] | 4.202 |
| C-N | O=[C]c1ccccc1 + [NH]C(Cl)CO | 4.210 |
| C-O | [CH2]C(Cl)NC(=O)c1ccccc1 + [OH] | 4.227 |
| C-C | O=[C]NC(Cl)CO + [c]1ccccc1 | 4.456 |
| O-H | [O]CC(Cl)NC(=O)c1ccccc1 + [H] | 4.691 |
| N-H | O=C([N]C(Cl)CO)c1ccccc1 + [H] | 4.771 |
| C-H | O=C(NC(Cl)CO)c1cc[c]cc1 + [H] | 4.898 |
| C-H | O=C(NC(Cl)CO)c1c[c]ccc1 + [H] | 4.898 |
| C-H | O=C(NC(Cl)CO)c1[c]cccc1 + [H] | 4.989 |

O=C(NC(Cl)[N+](=O)[O-])c1ccccc1:

| bond | radicals formed | bond dissociation enthalpy (eV) |
| --- | --- | --- |
| C-N | O=C(N[CH]Cl)c1ccccc1 + O=[N+][O-] | 2.197 |
| C-Cl | O=C(N[CH][N+](=O)[O-])c1ccccc1 + [Cl] | 2.868 |
| C-N | [NH]C(=O)c1ccccc1 + O=[N+]([O-])[CH]Cl | 3.929 |
| C-H | O=C(N[C](Cl)[N+](=O)[O-])c1ccccc1 + [H] | 3.956 |
| C-N | O=[C]c1ccccc1 + [NH]C(Cl)[N+](=O)[O-] | 4.184 |
| C-C | O=[C]NC(Cl)[N+](=O)[O-] + [c]1ccccc1 | 4.523 |
| N-H | O=C([N]C(Cl)[N+](=O)[O-])c1ccccc1 + [H] | 4.799 |
| C-H | O=C(NC(Cl)[N+](=O)[O-])c1[c]cccc1 + [H] | 4.823 |
| C-H | O=C(NC(Cl)[N+](=O)[O-])c1cc[c]cc1 + [H] | 4.907 |
| C-H | O=C(NC(Cl)[N+](=O)[O-])c1c[c]ccc1 + [H] | 4.910 |